Distorted molecules, computed positions (nm) and forces (kJ/mol/nm, ±9). Atoms in the order of the SMILES, hydrogens last

c1cnc(-c2ccncc2)c([C@H]2CO2)c1

Energy above the relaxed shape: 996.9 kJ/mol

| atom | x (nm) | y (nm) | z (nm) | Fx (kJ/mol/nm) | Fy (kJ/mol/nm) | Fz (kJ/mol/nm) |
| --- | --- | --- | --- | --- | --- | --- |
| C1 | 0.0368 | -0.2033 | -0.2430 | 4197 | 1568 | -649 |
| C2 | -0.0875 | -0.2111 | -0.1800 | 4585 | -14860 | -17800 |
| N3 | -0.1370 | -0.1650 | -0.0922 | -5328 | 10604 | 13423 |
| C4 | -0.0539 | -0.0576 | -0.0597 | -3453 | 1323 | 7419 |
| C5 | -0.1116 | 0.0024 | 0.0801 | 2245 | 1646 | -2127 |
| C6 | -0.0303 | 0.0433 | 0.1888 | -3832 | -1121 | -2956 |
| C7 | -0.0640 | 0.1201 | 0.2873 | -9161 | 2091 | -1423 |
| N8 | -0.2003 | 0.1668 | 0.2903 | -2026 | -1364 | -3944 |
| C9 | -0.2900 | 0.1342 | 0.1709 | 2847 | -172 | 2853 |
| C10 | -0.2356 | 0.0584 | 0.0612 | -586 | -198 | 2079 |
| C11 | 0.0662 | -0.0175 | -0.1020 | 1812 | -2470 | -855 |
| C12 | 0.1535 | 0.0733 | -0.0407 | 2913 | 6784 | 1093 |
| C13 | 0.3043 | 0.0533 | 0.0049 | -5376 | -4301 | -6627 |
| O14 | 0.2692 | 0.1191 | -0.1361 | -547 | -1950 | 3515 |
| C15 | 0.1310 | -0.1003 | -0.1926 | -15158 | -4722 | 2624 |
| H16 | 0.0702 | -0.2764 | -0.3274 | -913 | 1420 | 1738 |
| H17 | -0.1507 | -0.3122 | -0.2307 | 1382 | 2316 | 1018 |
| H18 | 0.0613 | 0.0272 | 0.1974 | 7691 | -2587 | -382 |
| H19 | -0.0413 | 0.1611 | 0.3730 | 3464 | 1194 | 3926 |
| H20 | -0.3962 | 0.1610 | 0.1908 | 1095 | 31 | -566 |
| H21 | -0.2730 | 0.0163 | -0.0309 | -1404 | 805 | 63 |
| H22 | 0.0960 | 0.1775 | -0.0079 | 1732 | -2715 | -263 |
| H23 | 0.3438 | 0.1172 | 0.0649 | 2303 | 3742 | 3633 |
| H24 | 0.3416 | -0.0549 | 0.0003 | -423 | 1792 | -97 |
| H25 | 0.2070 | -0.0978 | -0.2354 | 11940 | 1143 | -5696 |

O=C(CCO)[C@H](O)c1cccs1

Energy above the relaxed shape: 411.3 kJ/mol

| atom | x (nm) | y (nm) | z (nm) | Fx (kJ/mol/nm) | Fy (kJ/mol/nm) | Fz (kJ/mol/nm) |
| --- | --- | --- | --- | --- | --- | --- |
| O1 | 0.2135 | -0.0142 | 0.1209 | -2612 | 312 | -2596 |
| C2 | 0.1217 | 0.0042 | 0.0311 | 3347 | 1514 | 5724 |
| C3 | 0.1166 | -0.0738 | -0.0879 | -4139 | -525 | 1174 |
| C4 | 0.2067 | -0.1833 | -0.0862 | -6617 | -6386 | 2619 |
| O5 | 0.3235 | -0.1459 | -0.0832 | 9188 | 831 | -2783 |
| C6 | 0.0358 | 0.1235 | 0.0647 | -3152 | 2213 | -5089 |
| O7 | 0.0612 | 0.1924 | 0.1773 | -24 | -11 | 1261 |
| C8 | -0.1257 | 0.1050 | 0.0433 | 4873 | 156 | 1893 |
| C9 | -0.2064 | 0.1190 | -0.0657 | 7274 | 3032 | -1859 |
| C10 | -0.3125 | 0.0495 | -0.0374 | -8525 | -1145 | -2041 |
| C11 | -0.3364 | 0.0027 | 0.0848 | 6248 | 1613 | 368 |
| S12 | -0.1875 | 0.0283 | 0.1813 | -1851 | -306 | -1112 |
| H13 | 0.0121 | -0.1061 | -0.0940 | -174 | -231 | -71 |
| H14 | 0.1262 | -0.0163 | -0.1704 | 608 | 2005 | -2594 |
| H15 | 0.1768 | -0.2630 | 0.0062 | 446 | 1906 | -1592 |
| H16 | 0.1840 | -0.2513 | -0.1686 | 374 | 198 | -464 |
| H17 | 0.3641 | -0.0995 | -0.0145 | -284 | 765 | 1827 |
| H18 | 0.0549 | 0.1987 | -0.0239 | 78 | -1276 | 828 |
| H19 | 0.1391 | 0.1518 | 0.2135 | 802 | -364 | 589 |
| H20 | -0.1539 | 0.1733 | -0.1585 | -1964 | -1457 | 1806 |
| H21 | -0.4065 | 0.0572 | -0.0972 | 871 | -389 | -91 |
| H22 | -0.4104 | -0.0395 | 0.1288 | -4765 | -2452 | 2203 |

CN(C)/C=C\C(=O)CC=O

Energy above the relaxed shape: 33.3 kJ/mol

| atom | x (nm) | y (nm) | z (nm) | Fx (kJ/mol/nm) | Fy (kJ/mol/nm) | Fz (kJ/mol/nm) |
| --- | --- | --- | --- | --- | --- | --- |
| C1 | -0.3129 | 0.0757 | -0.0142 | 1 | 20 | -30 |
| N2 | -0.1800 | 0.0295 | 0.0193 | 42 | -39 | -24 |
| C3 | -0.1299 | 0.0650 | 0.1505 | 32 | 13 | -18 |
| C4 | -0.1126 | -0.0491 | -0.0658 | -37 | 28 | 32 |
| C5 | 0.0191 | -0.0870 | -0.0646 | -8 | -12 | -4 |
| C6 | 0.1297 | -0.0189 | -0.0016 | 26 | -2 | -3 |
| O7 | 0.1252 | 0.0938 | 0.0471 | 12 | 12 | -6 |
| C8 | 0.2647 | -0.0894 | -0.0071 | -22 | -134 | -53 |
| C9 | 0.3625 | -0.0066 | -0.0864 | -191 | -5314 | -957 |
| O10 | 0.4363 | -0.0522 | -0.1703 | 182 | -191 | -231 |
| H11 | -0.3145 | 0.1843 | -0.0252 | -1 | -10 | 3 |
| H12 | -0.3444 | 0.0314 | -0.1083 | 1 | 4 | 13 |
| H13 | -0.3835 | 0.0479 | 0.0640 | -13 | -4 | 9 |
| H14 | -0.2154 | 0.0753 | 0.2171 | -18 | -2 | 20 |
| H15 | -0.0717 | 0.1569 | 0.1491 | -9 | -13 | 2 |
| H16 | -0.0654 | -0.0148 | 0.1865 | -9 | 4 | -2 |
| H17 | -0.1754 | -0.0909 | -0.1438 | 0 | 1 | -5 |
| H18 | 0.0445 | -0.1683 | -0.1310 | 6 | -3 | -2 |
| H19 | 0.2602 | -0.1899 | -0.0483 | -9 | -4 | 25 |
| H20 | 0.3016 | -0.0937 | 0.0956 | 2 | -6 | 24 |
| H21 | 0.3620 | 0.0882 | -0.0655 | 12 | 5652 | 1203 |

C=CC/C(=N/O)C(=C)C

Energy above the relaxed shape: 60.7 kJ/mol

| atom | x (nm) | y (nm) | z (nm) | Fx (kJ/mol/nm) | Fy (kJ/mol/nm) | Fz (kJ/mol/nm) |
| --- | --- | --- | --- | --- | --- | --- |
| C1 | 0.2275 | 0.1471 | 0.0887 | -256 | -928 | 66 |
| C2 | 0.1550 | 0.0451 | 0.1246 | -903 | -2300 | -2221 |
| C3 | 0.1255 | -0.0739 | 0.0284 | -419 | 1231 | 919 |
| C4 | -0.0233 | -0.0947 | 0.0089 | 1229 | -892 | 315 |
| N5 | -0.0604 | -0.2137 | 0.0452 | -246 | 1091 | -241 |
| O6 | -0.1971 | -0.2330 | 0.0249 | 10 | 2207 | -922 |
| C7 | -0.0998 | 0.0161 | -0.0513 | -685 | -949 | 599 |
| C8 | -0.2151 | 0.0498 | 0.0050 | -737 | 24 | 742 |
| C9 | -0.0458 | 0.0842 | -0.1707 | 1855 | 1608 | 2358 |
| H10 | 0.2727 | 0.1457 | -0.0037 | 948 | 268 | -1856 |
| H11 | 0.2501 | 0.2189 | 0.1567 | 566 | 2181 | 1560 |
| H12 | 0.1054 | 0.0379 | 0.2157 | -563 | 3 | 1555 |
| H13 | 0.1662 | -0.1632 | 0.0724 | 179 | -457 | 16 |
| H14 | 0.1689 | -0.0567 | -0.0688 | 442 | 122 | -220 |
| H15 | -0.2117 | -0.3174 | 0.0571 | -277 | -2425 | 877 |
| H16 | -0.2762 | 0.1282 | -0.0352 | -89 | 338 | -171 |
| H17 | -0.2543 | 0.0014 | 0.0952 | 309 | 84 | -497 |
| H18 | 0.0532 | 0.1336 | -0.1375 | -1499 | -241 | -604 |
| H19 | -0.0155 | 0.0170 | -0.2425 | 280 | -1422 | -1823 |
| H20 | -0.1171 | 0.1565 | -0.2041 | -144 | 458 | -453 |